Calculated enthalpies of isomers (gas phase, 298.15 K, ±0.011 eV)

**C5H6O4S**

isomer: enthalpy above the lowest of these (eV)
O=C(O)[C@H]1COC(=O)[C@@H]1S: 0.000
O=C1OC[C@@H](C(=O)O)[C@H]1S: 0.026

**C11H19N3OSi**

C[Si](C)(C)c1ccc(N)c(CN)c1/C=N/O: 0.000
C[Si](C)(C)c1ccc(N)c(CN)c1/C=N\O: 0.010

**C8H12N4O6S**

CS(=O)(=O)[C@@H]1C[C@@H](O)N(C(=O)Cc2nnon2)CO1: 0.000
CS(=O)(=O)[C@@H]1C[C@H](O)N(C(=O)Cc2nnon2)CO1: 0.037